Reaction enthalpies from bond strengths (calculated, gas phase, 298.15 K, bond dissociation enthalpies in kJ/mol, ±2 kJ/mol)

C#CCOC(=O)NCC(C)=O + [H][H] (hydrogen) → CC=O (acetaldehyde) + C#CCOC(=O)NC: ΔH -3.7 kJ/mol
  broken: C-C in C#CCOC(=O)NCC(C)=O 327.9, H-H in [H][H] (hydrogen) 435.4
  formed: C-H in CC=O (acetaldehyde) 372.9, C-H in C#CCOC(=O)NC 394.1

CC(S)CC(C)(C)C + S (hydrogen sulfide) → CC(S)CS + CC(C)C (isobutane): ΔH 11.8 kJ/mol
  broken: C-C in CC(S)CC(C)(C)C 347.0, S-H in S (hydrogen sulfide) 380.5
  formed: C-S in CC(S)CS 310.8, C-H in CC(C)C (isobutane) 404.9

CC(C)(C)CNC(=O)c1cccc(C(F)(F)F)c1 + N (ammonia) → NC(=O)c1cccc(C(F)(F)F)c1 + CC(C)(C)CN: ΔH 28.6 kJ/mol
  broken: C-N in CC(C)(C)CNC(=O)c1cccc(C(F)(F)F)c1 407.2, N-H in N (ammonia) 448.6
  formed: C-N in NC(=O)c1cccc(C(F)(F)F)c1 413.6, N-H in CC(C)(C)CN 413.6

CC(=O)Oc1cc(OC(C)=O)on1 + Cl (hydrogen chloride) → CCl (chloromethane) + CC(=O)Oc1cc(OC=O)no1: ΔH 65.3 kJ/mol
  broken: C-C in CC(=O)Oc1cc(OC(C)=O)on1 395.9, Cl-H in Cl (hydrogen chloride) 431.1
  formed: C-Cl in CCl (chloromethane) 349.7, C-H in CC(=O)Oc1cc(OC=O)no1 412.0

COCSCNC(C)=O + C (methane) → CC (ethane) + COCSCNC=O: ΔH 38.1 kJ/mol
  broken: C-C in COCSCNC(C)=O 371.4, C-H in C (methane) 438.0
  formed: C-C in CC (ethane) 376.5, C-H in COCSCNC=O 394.8